Conformers, computed (gas phase, atoms numbered as in the SMILES, hydrogens last, ±0.4 kJ/mol)

**O/N=C/[C@@]12CCCCCC[C@H]1C[C@H](Cc1nnon1)NCO2**

conformer: shape | ΔE (kJ/mol)
- 1: H23-O1-N2-C3 177°; N2-C3-C4-C5 -124°; C12-C13-C14-C15 56°; C13-C14-C15-N16 62° | 0.00
- 2: H23-O1-N2-C3 178°; N2-C3-C4-C5 -124°; C12-C13-C14-C15 175°; C13-C14-C15-N16 104° | 2.44
- 3: H23-O1-N2-C3 180°; N2-C3-C4-C5 93°; C12-C13-C14-C15 -56°; C13-C14-C15-N16 92° | 3.59
- 4: H23-O1-N2-C3 -180°; N2-C3-C4-C5 -103°; C12-C13-C14-C15 169°; C13-C14-C15-N16 179° | 4.40
- 5: H23-O1-N2-C3 -178°; N2-C3-C4-C5 65°; C12-C13-C14-C15 175°; C13-C14-C15-N16 -54° | 7.69

**O/N=C\[C@@]12CCCCCC[C@@H]1C[C@@H](Cc1nnon1)NCO2**

- 1: H23-O1-N2-C3 9°; N2-C3-C4-C5 74°; C12-C13-C14-C15 -65°; C13-C14-C15-N16 96°; hydrogen bond O1-H···O22 1.81 Å | 0.00
- 2: H23-O1-N2-C3 -179°; N2-C3-C4-C5 64°; C12-C13-C14-C15 68°; C13-C14-C15-N16 -75° | 6.36
- 3: H23-O1-N2-C3 180°; N2-C3-C4-C5 -62°; C12-C13-C14-C15 68°; C13-C14-C15-N16 -90° | 9.10
- 4: H23-O1-N2-C3 11°; N2-C3-C4-C5 70°; C12-C13-C14-C15 -172°; C13-C14-C15-N16 -68°; hydrogen bond O1-H···O22 1.87 Å; hydrogen bond N20-H···N16 2.24 Å | 10.10
- 5: H23-O1-N2-C3 -180°; N2-C3-C4-C5 -162°; C12-C13-C14-C15 72°; C13-C14-C15-N16 90° | 14.03

**O/N=C/[C@@]12CCCN[C@@H]1CNC[C@@H]2[C@@H](O)c1[nH]ccc1S**

- 1: H22-O1-N2-C3 178°; N2-C3-C4-C5 33°; C12-C13-C14-O15 -49°; C13-C14-O15-H39 2°; C13-C14-C16-N17 -121°; hydrogen bond O15-H···N11 2.01 Å | 0.00
- 2: H22-O1-N2-C3 179°; N2-C3-C4-C5 -8°; C12-C13-C14-O15 47°; C13-C14-O15-H39 180°; C13-C14-C16-N17 -64° | 8.28
- 3: H22-O1-N2-C3 -179°; N2-C3-C4-C5 -149°; C12-C13-C14-O15 -51°; C13-C14-O15-H39 -168°; C13-C14-C16-N17 -93° | 11.64
- 4: H22-O1-N2-C3 175°; N2-C3-C4-C5 -8°; C12-C13-C14-O15 40°; C13-C14-O15-H39 169°; C13-C14-C16-N17 117° | 15.21
- 5: H22-O1-N2-C3 -174°; N2-C3-C4-C5 0°; C12-C13-C14-O15 56°; C13-C14-O15-H39 75°; C13-C14-C16-N17 111° | 17.04

**O/N=C/[C@@]12CCCN[C@H]1CNC[C@@H]2[C@H](O)c1[nH]ccc1S**

- 1: H22-O1-N2-C3 -179°; N2-C3-C4-C5 87°; C12-C13-C14-O15 53°; C13-C14-O15-H39 180°; C13-C14-C16-N17 49°; C3 on C4 axial; C13 on C4 equatorial; C10 on C9 equatorial; C3 on C4 axial; C5 on C4 equatorial; N8 on C9 equatorial; C14 on C13 axial; hydrogen bond N17-H···N11 1.90 Å | 0.00
- 2: H22-O1-N2-C3 -180°; N2-C3-C4-C5 82°; C12-C13-C14-O15 154°; C13-C14-O15-H39 177°; C13-C14-C16-N17 70°; C3 on C4 axial; C13 on C4 equatorial; C10 on C9 equatorial; C3 on C4 axial; C5 on C4 equatorial; N8 on C9 equatorial; C14 on C13 axial | 16.18
- 3: H22-O1-N2-C3 -179°; N2-C3-C4-C5 79°; C12-C13-C14-O15 150°; C13-C14-O15-H39 48°; C13-C14-C16-N17 75°; C3 on C4 axial; C13 on C4 equatorial; C10 on C9 equatorial; C3 on C4 axial; C5 on C4 equatorial; N8 on C9 equatorial; C14 on C13 axial | 19.48
- 4: H22-O1-N2-C3 -179°; N2-C3-C4-C5 76°; C12-C13-C14-O15 -75°; C13-C14-O15-H39 -174°; C13-C14-C16-N17 -27°; C3 on C4 axial; C13 on C4 equatorial; C10 on C9 equatorial; C3 on C4 axial; C5 on C4 equatorial; N8 on C9 equatorial; C14 on C13 axial | 23.35